Computed effects of one substituent (gas phase, 298.15 K, ±2 kJ/mol)

**Bond dissociation enthalpy**

substituent: molecule | product | bond dissociation enthalpy (kJ/mol)
H: CNC(=O)CP(=O)(OC)OC | C[N]C(=O)CP(=O)(OC)OC + [H] | 456
acetamido: COP(=O)(CC(=O)NCNC(C)=O)OC | COP(=O)(CC(=O)[N]CNC(C)=O)OC + [H] | 459
mercapto: COP(=O)(CC(=O)NCS)OC | COP(=O)(CC(=O)[N]CS)OC + [H] | 463
phenyl: COP(=O)(CC(=O)NCc1ccccc1)OC | COP(=O)(CC(=O)[N]Cc1ccccc1)OC + [H] | 469
methylsulfonyl: COP(=O)(CC(=O)NCS(C)(=O)=O)OC | COP(=O)(CC(=O)[N]CS(C)(=O)=O)OC + [H] | 469
acetoxy: COP(=O)(CC(=O)NCOC(C)=O)OC | COP(=O)(CC(=O)[N]COC(C)=O)OC + [H] | 473
carboxy: COP(=O)(CC(=O)NCC(=O)O)OC | COP(=O)(CC(=O)[N]CC(=O)O)OC + [H] | 477
nitro: COP(=O)(CC(=O)NC[N+](=O)[O-])OC | COP(=O)(CC(=O)[N]C[N+](=O)[O-])OC + [H] | 483

**Hydration of the carbonyl group with O**

substituent: molecule | product | reaction enthalpy (kJ/mol)
acetamido: CC(=O)NCC(=O)CBr | CC(=O)NCC(O)(O)CBr | -45
mercapto: O=C(CS)CBr | OC(O)(CS)CBr | -43
methoxycarbonyl: COC(=O)CC(=O)CBr | COC(=O)CC(O)(O)CBr | -42
chloro: O=C(CCl)CBr | OC(O)(CCl)CBr | -40
vinyl: C=CCC(=O)CBr | C=CCC(O)(O)CBr | -40
fluoro: O=C(CF)CBr | OC(O)(CF)CBr | -39
bromo: O=C(CBr)CBr | OC(O)(CBr)CBr | -39
methoxy: COCC(=O)CBr | COCC(O)(O)CBr | -38
4-nitrophenyl: O=C(CBr)Cc1ccc([N+](=O)[O-])cc1 | O=[N+]([O-])c1ccc(CC(O)(O)CBr)cc1 | -38
ethynyl: C#CCC(=O)CBr | C#CCC(O)(O)CBr | -38
methylthio: CSCC(=O)CBr | CSCC(O)(O)CBr | -37
hydroxy: O=C(CO)CBr | OCC(O)(O)CBr | -37
cyclopropyl: O=C(CBr)CC1CC1 | OC(O)(CBr)CC1CC1 | -36
phenyl: O=C(CBr)Cc1ccccc1 | OC(O)(CBr)Cc1ccccc1 | -36
trifluoromethyl: O=C(CBr)CC(F)(F)F | OC(O)(CBr)CC(F)(F)F | -35
hydroxymethyl: O=C(CBr)CCO | OCCC(O)(O)CBr | -34
methyl: CCC(=O)CBr | CCC(O)(O)CBr | -31
benzyl: O=C(CBr)CCc1ccccc1 | OC(O)(CBr)CCc1ccccc1 | -27
isopropyl: CC(C)CC(=O)CBr | CC(C)CC(O)(O)CBr | -24
tert-butyl: CC(C)(C)CC(=O)CBr | CC(C)(C)CC(O)(O)CBr | -21

**Proton affinity**

substituent: molecule | product | proton affinity (kJ/mol)
hydroxy: CC(C)(C)CNC(=O)OCO | CC(C)(C)CNC(=O)[OH+]CO | 764
mercapto: CC(C)(C)CNC(=O)OCS | CC(C)(C)CNC(=O)[OH+]CS | 766
H: COC(=O)NCC(C)(C)C | C[OH+]C(=O)NCC(C)(C)C | 768
ethynyl: C#CCOC(=O)NCC(C)(C)C | C#CC[OH+]C(=O)NCC(C)(C)C | 769
methyl: CCOC(=O)NCC(C)(C)C | CC[OH+]C(=O)NCC(C)(C)C | 780
methoxy: COCOC(=O)NCC(C)(C)C | COC[OH+]C(=O)NCC(C)(C)C | 782
methylthio: CSCOC(=O)NCC(C)(C)C | CSC[OH+]C(=O)NCC(C)(C)C | 783
ethyl: CCCOC(=O)NCC(C)(C)C | CCC[OH+]C(=O)NCC(C)(C)C | 784
vinyl: C=CCOC(=O)NCC(C)(C)C | C=CC[OH+]C(=O)NCC(C)(C)C | 785
formyl: CC(C)(C)CNC(=O)OCC=O | CC(C)(C)CNC(=O)[OH+]CC=O | 786
carboxy: CC(C)(C)CNC(=O)OCC(=O)O | CC(C)(C)CNC(=O)[OH+]CC(=O)O | 786
isopropyl: CC(C)COC(=O)NCC(C)(C)C | CC(C)C[OH+]C(=O)NCC(C)(C)C | 787
tert-butyl: CC(C)(C)CNC(=O)OCC(C)(C)C | CC(C)(C)CNC(=O)[OH+]CC(C)(C)C | 791
phenyl: CC(C)(C)CNC(=O)OCc1ccccc1 | CC(C)(C)CNC(=O)[OH+]Cc1ccccc1 | 792
cyclopropyl: CC(C)(C)CNC(=O)OCC1CC1 | CC(C)(C)CNC(=O)[OH+]CC1CC1 | 794
hydroxymethyl: CC(C)(C)CNC(=O)OCCO | CC(C)(C)CNC(=O)[OH+]CCO | 799
methoxycarbonyl: COC(=O)COC(=O)NCC(C)(C)C | COC(=O)C[OH+]C(=O)NCC(C)(C)C | 805
acetyl: CC(=O)COC(=O)NCC(C)(C)C | CC(=O)C[OH+]C(=O)NCC(C)(C)C | 811
benzyl: CC(C)(C)CNC(=O)OCCc1ccccc1 | CC(C)(C)CNC(=O)[OH+]CCc1ccccc1 | 811